Proton affinities, calculated (isolated molecules, 298.15 K, ±2 kJ/mol):

**CC(C)c1coc(C=O)n1**

ion formed,atom,proton affinity (kJ/mol)
CC(C)c1coc(C=O)[nH+]1,N,883
CC(C)c1coc(C=[OH+])n1,O,822

**CC(C)c1coc(CN)n1**

ion formed,atom,proton affinity (kJ/mol)
CC(C)c1coc(CN)[nH+]1,N,950
CC(C)c1coc(C[NH3+])n1,N,917

**CC(C)c1coc(Cl)n1**

ion formed,atom,proton affinity (kJ/mol)
CC(C)c1coc(Cl)[nH+]1,N,887

**CC(C)c1coc(N(C)C)n1**

ion formed,atom,proton affinity (kJ/mol)
CC(C)c1coc(N(C)C)[nH+]1,N,970
CC(C)c1coc([NH+](C)C)n1,N,887

**CC(C)c1coc(N)n1**

ion formed,atom,proton affinity (kJ/mol)
CC(C)c1coc(N)[nH+]1,N,943
CC(C)c1coc([NH3+])n1,N,823

**CC(C)c1coc(O)n1**

ion formed,atom,proton affinity (kJ/mol)
CC(C)c1coc(O)[nH+]1,N,910
CC(C)c1coc([OH2+])n1,O,671

**CC(C)c1coc(S(C)(=O)=O)n1**

ion formed,atom,proton affinity (kJ/mol)
CC(C)c1coc(S(C)(=O)=O)[nH+]1,N,884
CC(C)c1coc(S(C)(=O)=[OH+])n1,O,807

**CC(C)c1coc(S)n1**

ion formed,atom,proton affinity (kJ/mol)
CC(C)c1coc(S)[nH+]1,N,912
CC(C)c1coc([SH2+])n1,S,737

**CC(C)c1cocn1**

ion formed,atom,proton affinity (kJ/mol)
CC(C)c1coc[nH+]1,N,901

**CC(C)c1nc(C(=O)O)co1**

ion formed,atom,proton affinity (kJ/mol)
CC(C)c1[nH+]c(C(=O)O)co1,N,905
CC(C)c1nc(C(O)=[OH+])co1,O,849
CC(C)c1nc(C(=O)[OH2+])co1,O,764

**CC(C)c1nc(C(N)=O)co1**

ion formed,atom,proton affinity (kJ/mol)
CC(C)c1[nH+]c(C(N)=O)co1,N,905
CC(C)c1nc(C(N)=[OH+])co1,O,893

**CC(C)c1nc(C2CC2)co1**

ion formed,atom,proton affinity (kJ/mol)
CC(C)c1[nH+]c(C2CC2)co1,N,934